Computed conformers (gas phase, atoms numbered as in the SMILES, hydrogens last, ±0.1 kcal/mol)

**Brc1cnsc1CSc1ccc[nH]1**

conformer: shape | energy above the lowest (kcal/mol)
1: S5-C6-C7-S8 -69°; C6-C7-S8-C9 -51°; C7-S8-C9-C10 -91° | 0.00
2: S5-C6-C7-S8 -77°; C6-C7-S8-C9 -64°; C7-S8-C9-C10 -95° | 0.10
3: S5-C6-C7-S8 -77°; C6-C7-S8-C9 -58°; C7-S8-C9-C10 90° | 0.18
4: S5-C6-C7-S8 -95°; C6-C7-S8-C9 69°; C7-S8-C9-C10 -94° | 1.00

**CC#C[C@H]1C(=O)OC[C@H]1OC(F)(F)F**

1: C8-C9-O10-C11 -101°; C9-O10-C11-F12 56° | 0.00
2: C8-C9-O10-C11 -161°; C9-O10-C11-F12 64° | 0.03
3: C8-C9-O10-C11 -90°; C9-O10-C11-F12 -63° | 0.68
4: C8-C9-O10-C11 -88°; C9-O10-C11-F12 177° | 0.70
5: C8-C9-O10-C11 47°; C9-O10-C11-F12 -73° | 3.75

**CC#C[C@H]1C(=O)OC[C@@H]1OC(F)(F)F**

1: C8-C9-O10-C11 152°; C9-O10-C11-F12 177° | 0.00
2: C8-C9-O10-C11 98°; C9-O10-C11-F12 64° | 0.10
3: C8-C9-O10-C11 98°; C9-O10-C11-F12 -56° | 0.10
4: C8-C9-O10-C11 88°; C9-O10-C11-F12 -57° | 0.61
5: C8-C9-O10-C11 167°; C9-O10-C11-F12 -51° | 1.35

**CSCNC(=O)OCO**

1: C1-S2-C3-N4 -65°; S2-C3-N4-C5 100°; C3-N4-C5-O6 13°; N4-C5-O7-C8 -177°; C5-O7-C8-O9 -68°; hydrogen bond O9-H···O6 2.18 Å | 0.00
2: C1-S2-C3-N4 -66°; S2-C3-N4-C5 103°; C3-N4-C5-O6 8°; N4-C5-O7-C8 179°; C5-O7-C8-O9 68°; hydrogen bond O9-H···O6 2.20 Å | 0.22
3: C1-S2-C3-N4 66°; S2-C3-N4-C5 -99°; C3-N4-C5-O6 168°; N4-C5-O7-C8 -179°; C5-O7-C8-O9 -67°; hydrogen bond O9-H···O6 2.18 Å | 1.48
4: C1-S2-C3-N4 65°; S2-C3-N4-C5 -100°; C3-N4-C5-O6 169°; N4-C5-O7-C8 180°; C5-O7-C8-O9 68°; hydrogen bond O9-H···O6 2.16 Å | 1.80

**CC(=O)Nc1nnn(/C(=N/O)O[C@H]2CCCCCCN2)c1Cl**

1: C1-C2-N4-C5 7°; C2-N4-C5-N6 63°; N7-N8-C9-N10 -131°; C9-N10-O11-H27 179°; N8-C9-O12-C13 -133° | 0.00
2: C1-C2-N4-C5 170°; C2-N4-C5-N6 -121°; N7-N8-C9-N10 -75°; C9-N10-O11-H27 -180°; N8-C9-O12-C13 -45° | 0.16
3: C1-C2-N4-C5 -176°; C2-N4-C5-N6 127°; N7-N8-C9-N10 -147°; C9-N10-O11-H27 178°; N8-C9-O12-C13 -84° | 0.76
4: C1-C2-N4-C5 -1°; C2-N4-C5-N6 52°; N7-N8-C9-N10 -82°; C9-N10-O11-H27 180°; N8-C9-O12-C13 -55° | 2.10
5: C1-C2-N4-C5 -2°; C2-N4-C5-N6 11°; N7-N8-C9-N10 134°; C9-N10-O11-H27 180°; N8-C9-O12-C13 -63°; hydrogen bond N20-H···N7 2.21 Å | 5.46

**C=C(C)c1cccc(COc2ccccc2)c1**

1: C1-C2-C4-C5 -151°; C7-C8-C9-O10 159°; C8-C9-O10-C11 -73°; C9-O10-C11-C12 1° | 0.00
2: C1-C2-C4-C5 -26°; C7-C8-C9-O10 155°; C8-C9-O10-C11 -72°; C9-O10-C11-C12 179° | 0.15
3: C1-C2-C4-C5 -152°; C7-C8-C9-O10 -27°; C8-C9-O10-C11 -73°; C9-O10-C11-C12 2° | 0.22
4: C1-C2-C4-C5 -29°; C7-C8-C9-O10 -29°; C8-C9-O10-C11 -73°; C9-O10-C11-C12 -179° | 0.30
5: C1-C2-C4-C5 150°; C7-C8-C9-O10 -29°; C8-C9-O10-C11 -73°; C9-O10-C11-C12 2° | 0.30